## Proton affinities, computed (gas phase, 298.15 K, machine-learned potential, ±0.03 eV)

### FC(F)(F)C1CN(Cc2ccccc2)CCO1

ion formed: atom; proton affinity (eV)
- FC(F)(F)C1C[NH+](Cc2ccccc2)CCO1: N; 9.742
- FC(F)(F)C1CN(Cc2ccccc2)CC[OH+]1: O; 8.258

### FC(F)(F)C1CN(c2ccccc2)CCO1

- FC(F)(F)C1C[NH+](c2ccccc2)CCO1: N; 9.511
- FC(F)(F)C1CN(c2ccccc2)CC[OH+]1: O; 8.069

### FC(F)(F)N1CCOC(Br)C1

- FC(F)(F)[NH+]1CCOC(Br)C1: N; 8.801
- FC(F)(F)N1CC[OH+]C(Br)C1: O; 7.884